# Computed deprotonation enthalpies (isolated molecules, 298.15 K, ±0.5 kcal/mol)

## CC(=O)CCOC=Cc1ccc(C(F)(F)F)cc1

| ion formed | atom | deprotonation enthalpy (kcal/mol) |
| --- | --- | --- |
| CC(=O)[CH-]COC=Cc1ccc(C(F)(F)F)cc1 | C | 344.7 |
| [CH2-]C(=O)CCOC=Cc1ccc(C(F)(F)F)cc1 | C | 353.1 |

## CC1CCCC([N+](=O)[O-])C1

| ion formed | atom | deprotonation enthalpy (kcal/mol) |
| --- | --- | --- |
| CC1CCC[C-]([N+](=O)[O-])C1 | C | 357.2 |

## O=C(O)C(CCl)CB(O)O

| ion formed | atom | deprotonation enthalpy (kcal/mol) |
| --- | --- | --- |
| O=C([O-])C(CCl)CB(O)O | O | 323.0 |
| O=C(O)C(CCl)CB([O-])O | O | 348.9 |

## CSC1NCC(C(F)F)CC1Cl

| ion formed | atom | deprotonation enthalpy (kcal/mol) |
| --- | --- | --- |
| CSC1[N-]CC(C(F)F)CC1Cl | N | 365.6 |